Geometry and vibrations (calculated, gas phase, Å, at the energy minimum)

**NC(=O)/C=C(\O)CO, C4H7NO3**

15
NC(=O)/C=C(\O)CO
H -3.4345 1.3048 0.5950
H 2.2705 -2.1854 -0.0554
C 1.9915 -0.3719 -0.6460
O 2.3651 -1.7124 -0.8864
H 1.9099 0.1198 -1.6114
N -2.5868 1.2786 0.0602
O 0.6852 -1.0313 1.1921
H -0.2109 -0.9011 1.6005
H 2.7522 0.1465 -0.0529
O -1.6855 -0.1511 1.5472
C 0.6892 -0.2876 0.0873
H -2.5193 1.7980 -0.7922
C -1.5722 0.5000 0.4992
C -0.3605 0.4654 -0.3097
H -0.2939 1.0276 -1.2277

Frequencies (harmonic, cm-1): 63, 114, 128, 143, 227, 310, 357, 382, 413, 523, 562, 637, 744, 756, 802, 931, 937, 948, 1016, 1085, 1095, 1195, 1224, 1345, 1361, 1427, 1438, 1488, 1504, 1625, 1692, 1716, 3013, 3129, 3205, 3217, 3619, 3761, 3823
Zero-point energy: 74.3 kcal/mol
Entropy at 298.15 K (vibrations below 60 cm^-1 counted as 60): 381.9 J/(mol K)
Rotational constants (GHz): 5.356, 1.099, 0.949

**NC(=O)/C=C(/O)Cc1cccs1, C8H9NO2S**

21
NC(=O)/C=C(/O)Cc1cccs1
N 3.1707 0.3304 -2.8214
C 2.0316 0.5809 -2.1116
C 0.2591 -0.6519 -0.8576
H 0.0768 1.4361 -0.5300
C -2.4243 -0.1251 2.8031
H -0.9218 -1.7197 0.1702
H 3.7168 1.1216 -3.1074
C -0.5334 0.5466 -0.4056
H 3.5860 -0.5803 -2.8395
C -1.2679 0.1972 3.4512
O 1.6336 1.7267 -1.9542
C 1.3714 -0.6350 -1.6095
H 1.8075 -1.5923 -1.8617
H -3.3305 -0.4178 3.3094
S -0.0251 0.6272 2.3546
H -3.0950 -0.2113 0.6890
H -1.0831 0.2124 4.5118
C -1.0465 0.3837 0.9924
H -1.3921 0.6491 -1.0739
C -2.2944 -0.0207 1.3893
O -0.2394 -1.8580 -0.4986

Frequencies (harmonic, cm-1): 26, 39, 51, 94, 173, 176, 187, 272, 289, 327, 405, 481, 502, 503, 533, 555, 582, 640, 668, 715, 743, 757, 772, 835, 846, 864, 872, 916, 948, 984, 1059, 1088, 1098, 1148, 1211, 1228, 1280, 1287, 1316, 1360, 1395, 1455, 1480, 1482, 1573, 1625, 1707, 1750, 3046, 3142, 3182, 3202, 3225, 3255, 3612, 3733, 3752
Zero-point energy: 100.7 kcal/mol
Entropy at 298.15 K (vibrations below 60 cm^-1 counted as 60): 456.1 J/(mol K)
Rotational constants (GHz): 1.945, 0.417, 0.386

**NC(=O)/C=C(\O)Cc1cccs1, C8H9NO2S**

21
NC(=O)/C=C(\O)Cc1cccs1
H 3.5412 2.0471 -0.8311
C -0.7010 -1.3574 0.1966
O -3.3941 -1.2088 -0.5515
C 1.5373 -0.2374 0.5718
S 1.5417 0.8509 1.9034
H 2.4354 -0.2820 -1.3832
C 2.5683 1.9541 1.0915
H -2.6503 1.8233 -1.0042
C 2.3041 0.2478 -0.4512
C -1.2716 -0.2099 -0.2366
H -2.2893 -2.3092 0.0076
N -3.1917 0.9820 -1.0291
C 0.7387 -1.4989 0.6019
C 2.8976 1.5060 -0.1554
H -4.1728 1.0275 -1.2310
O -1.3627 -2.5061 0.3048
H 2.8816 2.8623 1.5774
C -2.6793 -0.1977 -0.6054
H 1.1935 -2.2310 -0.0683
H 0.7511 -1.9506 1.5955
H -0.6779 0.6878 -0.3035

Frequencies (harmonic, cm-1): 33, 44, 65, 123, 149, 156, 202, 267, 288, 372, 421, 469, 534, 541, 573, 580, 632, 689, 710, 732, 753, 766, 797, 847, 872, 916, 932, 937, 947, 994, 1061, 1094, 1097, 1160, 1191, 1224, 1290, 1306, 1362, 1396, 1433, 1467, 1482, 1491, 1583, 1623, 1686, 1710, 3047, 3089, 3207, 3215, 3221, 3225, 3256, 3617, 3758
Zero-point energy: 101.0 kcal/mol
Entropy at 298.15 K (vibrations below 60 cm^-1 counted as 60): 451.8 J/(mol K)
Rotational constants (GHz): 1.547, 0.448, 0.399

**NC(=O)C/C(O)=C/C1CCC1, C8H13NO2**

24
NC(=O)C/C(O)=C/C1CCC1
H 2.9013 1.0498 -0.3049
N -3.3945 -1.6337 -1.9481
H 0.7856 -0.3576 -1.1320
C -1.7952 0.1701 -1.5759
H 3.0999 0.7150 2.7363
H 0.6131 0.8294 1.7084
C 2.0963 -0.7445 1.4544
H -1.2107 -0.3884 -2.3033
H -2.5529 0.9052 0.5618
O -3.8166 -0.1201 -0.3347
H 2.3944 -1.4180 0.6496
C -0.9636 0.4363 -0.3495
H 4.2268 0.0268 1.5534
C 1.2015 0.3946 0.9015
H -2.0855 1.1237 -2.0250
H -2.7679 -2.0028 -2.6353
O -1.6023 1.0824 0.6620
H -4.2364 -2.1328 -1.7253
H 1.7132 -1.3304 2.2872
C 3.1913 0.3075 1.7307
C 2.4997 1.2187 0.6952
C -3.0859 -0.5382 -1.2233
C 0.3330 0.1182 -0.2695
H 2.4554 2.2888 0.8864

Frequencies (harmonic, cm-1): 34, 43, 67, 96, 127, 190, 241, 258, 302, 382, 399, 422, 516, 555, 569, 638, 656, 677, 754, 786, 801, 819, 896, 913, 922, 937, 949, 965, 997, 1038, 1096, 1109, 1160, 1201, 1203, 1213, 1254, 1255, 1263, 1270, 1289, 1296, 1330, 1393, 1436, 1440, 1467, 1482, 1491, 1517, 1631, 1734, 1762, 3039, 3049, 3052, 3068, 3088, 3113, 3115, 3120, 3131, 3158, 3603, 3611, 3754
Zero-point energy: 128.9 kcal/mol
Entropy at 298.15 K (vibrations below 60 cm^-1 counted as 60): 445.9 J/(mol K)
Rotational constants (GHz): 2.998, 0.442, 0.425

**NC(=O)C/C(O)=C/CF, C5H8FNO2**

17
NC(=O)C/C(O)=C/CF
H 0.4836 0.8906 -3.0541
H -0.9438 0.0947 -1.4752
H -1.8566 0.9206 0.5019
C -1.1350 0.6179 2.5673
H -0.3006 0.1121 3.0452
C -0.2105 -0.3570 0.4789
H 1.4387 -1.2739 0.5485
O 0.7194 -1.0586 1.1689
C -0.2168 -0.5679 -1.0118
H 2.1755 0.5226 -3.1011
O 2.1376 -0.9577 -1.1088
F -1.0384 1.9813 2.8611
H -2.0720 0.2758 3.0065
H -0.5078 -1.6001 -1.2227
N 1.2664 0.3768 -2.7006
C 1.1674 -0.3959 -1.6008
C -1.1073 0.4187 1.0969

Frequencies (harmonic, cm-1): 45, 52, 79, 163, 188, 272, 290, 346, 386, 461, 523, 569, 584, 653, 704, 744, 803, 894, 907, 964, 1018, 1030, 1100, 1128, 1202, 1213, 1276, 1300, 1366, 1410, 1442, 1447, 1468, 1519, 1633, 1736, 1768, 3043, 3064, 3124, 3137, 3199, 3569, 3608, 3750
Zero-point energy: 84.6 kcal/mol
Entropy at 298.15 K (vibrations below 60 cm^-1 counted as 60): 407.8 J/(mol K)
Rotational constants (GHz): 3.445, 0.739, 0.685

**NC(=O)C/C(O)=C/Oc1ccccc1, C10H11NO3**

25
NC(=O)C/C(O)=C/Oc1ccccc1
C 0.2076 1.5397 -0.8165
H 0.7312 -4.3780 1.4210
O -0.8153 -2.1418 -1.2144
H 2.7717 4.3642 -0.2623
C -1.9029 -2.3576 0.9168
H -1.5997 0.4147 0.8127
H -2.4353 -1.7589 1.6496
O -0.7101 0.5516 -1.0983
H 0.7431 0.8581 1.1487
C 1.8262 2.6294 0.5745
H 0.1197 -3.6499 -0.0388
C 0.9042 1.6026 0.3832
H 2.3697 2.6813 1.5072
C -1.2228 -0.1499 -0.0262
C -1.2989 -1.4770 -0.1206
H -0.1324 2.3975 -2.7433
H -2.6180 -3.0328 0.4412
C 0.4270 2.4752 -1.8224
H 1.5243 4.2154 -2.3988
C 2.0544 3.5720 -0.4184
H -0.4566 -1.4767 -1.8147
O -0.9731 -3.3219 2.9015
N 0.0335 -3.8382 0.9435
C 1.3534 3.4870 -1.6191
C -0.9007 -3.2058 1.6938

Frequencies (harmonic, cm-1): 23, 27, 38, 65, 106, 169, 218, 286, 296, 321, 328, 373, 420, 455, 507, 520, 533, 551, 592, 614, 632, 669, 703, 742, 768, 785, 840, 848, 888, 912, 932, 955, 982, 1001, 1017, 1044, 1098, 1112, 1132, 1172, 1188, 1190, 1210, 1266, 1307, 1324, 1353, 1360, 1380, 1407, 1464, 1492, 1530, 1633, 1641, 1650, 1762, 1769, 3053, 3147, 3187, 3194, 3205, 3210, 3215, 3219, 3590, 3732, 3762
Zero-point energy: 124.5 kcal/mol
Entropy at 298.15 K (vibrations below 60 cm^-1 counted as 60): 478.6 J/(mol K)
Rotational constants (GHz): 1.595, 0.302, 0.275